## Calculated tautomers (isolated molecules, 298.15 K, ±2 kJ/mol)

tautomer A: tautomer B | ΔH (A to B) (kJ/mol) | ΔG (A to B) (kJ/mol)
CS(=O)(=O)C1=CN=CC(=O)C1: CS(=O)(=O)c1cncc(O)c1 | -86.3 | -83.2